## Computed vibrations of CO/C(CC(C)C)=N\Cc1ccc(C)cc1, C14H21NO (isolated molecules, harmonic)

Harmonic vibrations (cm^-1): 7, 13, 26, 32, 46, 77, 101, 127, 135, 193, 206, 222, 254, 258, 280, 318, 321, 368, 386, 411, 413, 431, 474, 512, 542, 606, 650, 661, 721, 764, 802, 833, 851, 856, 858, 908, 932, 958, 976, 983, 988, 991, 1018, 1042, 1060, 1064, 1122, 1131, 1137, 1148, 1177, 1187, 1200, 1206, 1230, 1242, 1244, 1265, 1274, 1327, 1328, 1346, 1366, 1374, 1403, 1410, 1416, 1420, 1443, 1466, 1486, 1494, 1495, 1500, 1503, 1510, 1511, 1513, 1514, 1522, 1554, 1625, 1665, 1734, 3015, 3023, 3025, 3036, 3041, 3043, 3052, 3069, 3090, 3093, 3102, 3102, 3110, 3116, 3124, 3137, 3152, 3165, 3166, 3184, 3186
Zero-point energy: 8.815 eV
Entropy at 298.15 K (vibrations below 60 cm^-1 counted as 60): 568.0 J/(mol K)
Rotational constants (GHz): 0.902, 0.251, 0.232